# Calculated torsional energies (isolated molecules, the rest relaxed at each angle, atoms numbered as in the SMILES, hydrogens last, ±0.1 kcal/mol)

## CCCN=O

C1-C2-C3-N4 angle (degrees)	energy (kcal/mol)
-150	1.0
-120	2.6
-90	0.8
-60	0.0
-30	2.6
0	4.8
30	2.6
60	0.0
90	0.8
120	2.6
150	1.0
180	0.1

## CC(=O)/N=C/[C@@H]1CO1

C1-C2-N4-C5 angle (degrees)	energy (kcal/mol)
-150	0.6
-120	0.6
-90	1.5
-60	2.9
-30	4.8
0	5.5
30	4.5
60	2.4
90	1.0
120	0.1
150	0.3
180	1.3

## CC(=O)[C@@H](C)N=O

C1-C2-C4-C5 angle (degrees)	energy (kcal/mol)
-150	0.1
-120	0.3
-90	0.1
-60	0.5
-30	1.5
0	2.6
30	2.2
60	2.2
90	2.3
120	1.6
150	0.5
180	0.2

## C#Cc1ccc(C(C)C)[nH]1

C5-C6-C7-C8 angle (degrees)	energy (kcal/mol)
-150	0.5
-120	0.0
-90	0.3
-60	0.6
-30	0.2
0	0.0
30	0.2
60	0.6
90	0.3
120	0.0
150	0.5
180	0.8

## O=C1C=CC=C[C@@H]1c1ccc(F)cc1

C6-C7-C8-C9 angle (degrees)	energy (kcal/mol)
-150	2.6
-120	2.3
-90	1.5
-60	0.5
-30	0.0
0	0.8
30	2.5
60	2.2
90	1.4
120	0.5
150	0.0
180	0.8